Computed reaction enthalpies from bond strengths (gas phase, 298.15 K, bond dissociation enthalpies in kJ/mol, ±2 kJ/mol):

C=COc1ccccc1 + Br -> C=CBr + Oc1ccccc1: ΔH -4 kJ/mol
  broken: C-O in C=COc1ccccc1 332, Br-H in Br 365
  formed: C-Br in C=CBr 334, O-H in Oc1ccccc1 367

O=C(Cl)CC(F)(F)F + ClCl -> FC(F)(F)CCl + O=C(Cl)Cl: ΔH -72 kJ/mol
  broken: C-C in O=C(Cl)CC(F)(F)F 352, Cl-Cl in ClCl 242
  formed: C-Cl in FC(F)(F)CCl 346, C-Cl in O=C(Cl)Cl 320